**Calculated isomers (gas phase, 298.15 K)**

**C9H16O2 (±0.5 kcal/mol)**

isomer: ΔH relative to the lowest isomer listed (kcal/mol)
O=C[C@@H](CCO)CC1CCC1: 29.7
C=CC[C@@H](O)[C@H](O)CC(=C)C: 27.3
C[C@@H](CC(=O)O)C1(C)CCC1: 0.0

**C8H11BrN4O6S2 (±0.3 kcal/mol)**

CS(=O)(=O)[C@@]12C[C@@H](Br)N[C@@]1(S(=O)(=O)c1nnco1)OCN2: 24.0
CS(=O)(=O)[C@@]12C[C@H](Br)N[C@@]1(S(=O)(=O)c1nnco1)OCN2: 23.7
CS(=O)(=O)[C@@]12C[C@@H](Br)N[C@]1(S(=O)(=O)c1nnco1)OCN2: 4.6
CS(=O)(=O)[C@@]12C[C@H](Br)N[C@]1(S(=O)(=O)c1nnco1)OCN2: 0.0

**C15H22 (±0.2 kcal/mol)**

CCc1ccccc1C[C@@H]1CC[C@@H]1CC: 1.7
CCc1ccccc1C[C@@H]1CC[C@H]1CC: 0.0

**C6H9F3OSi (±0.5 kcal/mol)**

C=C[C@@H]([SiH3])O/C=C/C(F)(F)F: 42.0
C=C([SiH3])CO/C=C/C(F)(F)F: 38.8
O=C1[C@H](C(F)(F)F)CC[C@@H]1[SiH3]: 0.0

**C11H11F3OS (±0.3 kcal/mol)**

C=C[C@@H](c1ccc(C(F)(F)F)cc1)[S@](C)=O: 0.1
C=C[C@@H](c1ccc(C(F)(F)F)cc1)[S@@](C)=O: 0.0

**C9H14F2O2S (±0.2 kcal/mol)**

C=C[C@H](C[C@H](C=C)C(F)F)S(C)(=O)=O: 1.4
C=C[C@@H](C[C@H](C=C)S(C)(=O)=O)C(F)F: 0.0

**C6H6OS (±0.4 kcal/mol)**

C#C[C@@H]1C=C1[S@@](C)=O: 107.2
C#CCC#C[S@@](C)=O: 95.1
C#CCC(=C=O)CS: 52.0
C#CC(=C=O)CSC: 51.9
C#CCCC(=S)C=O: 48.8
CC#CC(=C=O)CS: 46.5
C#CCC(=S)C(C)=O: 44.7
C#CC(=S)CC(C)=O: 43.2
S=CCc1ccco1: 19.1
c1coc([C@@H]2CS2)c1: 17.0
CC(=S)c1ccco1: 9.5
O=CCc1cccs1: 0.0

**C9H7NO2 (±0.5 kcal/mol)**

O=[N+]([O-])[C@@H]1C=C1c1ccccc1: 127.9
C#Cc1ncccc1CC(=O)O: 49.3
Oc1cc(-c2ccco2)ccn1: 27.3
Oc1ccc2ccc(O)nc2c1: 5.6
O=C(O)c1cc2ccccc2[nH]1: 0.0